Calculated positions (Å), relaxed molecules. Atoms in the order of the SMILES, hydrogens last

**C=C(C)CC(=O)C(=O)COc1ccccc1**

Double bonds: C1=C2, C5=O6, C7=O8
Aromatic bonds: C11:C12, C11:C16, C12:C13, C13:C14, C14:C15, C15:C16

Angles: C1–C2–C3 123°, C1–C2–C4 121°, C3–C2–C4 116°, C2–C4–C5 106°, C4–C5–O6 125°, C4–C5–C7 116°, O6–C5–C7 119°, C5–C7–O8 121°, C5–C7–C9 115°, O8–C7–C9 124°, C7–C9–O10 113°, C9–O10–C11 118°, O10–C11–C12 115°, O10–C11–C16 125°, C12–C11–C16 120°, C11–C12–C13 120°, C12–C13–C14 120°, C13–C14–C15 119°, C14–C15–C16 121°, C11–C16–C15 119°

atom x y z
C1 2.534 0.010 0.349
C2 2.658 -0.847 -0.667
C3 3.311 -0.494 -1.967
C4 2.059 -2.237 -0.590
C5 0.685 -2.132 -1.194
O6 0.421 -2.334 -2.358
C7 -0.433 -1.660 -0.251
O8 -0.334 -1.789 0.943
C9 -1.652 -1.076 -0.938
O10 -2.602 -0.596 -0.030
C11 -2.319 0.570 0.626
C12 -3.300 1.005 1.515
C13 -3.121 2.183 2.220
C14 -1.965 2.941 2.047
C15 -0.993 2.501 1.163
C16 -1.158 1.316 0.447
H17 2.930 1.013 0.279
H18 2.040 -0.274 1.269
H19 4.183 -1.130 -2.138
H20 2.628 -0.663 -2.801
H21 3.631 0.545 -1.979
H22 2.643 -2.948 -1.173
H23 1.976 -2.563 0.444
H24 -1.333 -0.313 -1.654
H25 -2.132 -1.868 -1.512
H26 -4.190 0.403 1.636
H27 -3.887 2.511 2.909
H28 -1.825 3.859 2.600
H29 -0.087 3.074 1.022
H30 -0.373 0.994 -0.220

**O=N[C@@H](CCO)CC1CC1**

Double bond: O1=N2

Angles: O1–N2–C3 114°, N2–C3–C4 107°, N2–C3–C7 107°, C4–C3–C7 112°, C3–C4–C5 113°, C4–C5–O6 107°, C3–C7–C8 113°, C7–C8–C9 119°, C7–C8–C10 120°, C9–C8–C10 60°, C8–C9–C10 60°, C8–C10–C9 60°

C3 [C@@H]: H11, C4, C7 clockwise seen from N2

atom x y z
O1 2.061 0.310 1.144
N2 1.044 -0.328 1.012
C3 0.422 -0.204 -0.333
C4 0.351 -1.605 -0.921
C5 1.717 -2.195 -1.198
O6 1.512 -3.459 -1.811
C7 -0.965 0.399 -0.135
C8 -0.928 1.818 0.363
C9 -2.118 2.371 1.094
C10 -0.844 2.082 1.840
H11 1.054 0.455 -0.936
H12 -0.193 -2.260 -0.238
H13 -0.211 -1.567 -1.855
H14 2.280 -2.302 -0.267
H15 2.280 -1.530 -1.860
H16 2.366 -3.871 -1.952
H17 -1.521 -0.224 0.572
H18 -1.491 0.346 -1.091
H19 -0.397 2.513 -0.274
H20 -2.954 1.707 1.251
H21 -2.384 3.404 0.926
H22 -0.829 1.222 2.493
H23 -0.251 2.918 2.176